# Reaction thermochemistry (computed, gas phase, 298.15 K, from a machine-learned potential, ±2 kJ/mol)

{"reaction": "Nc1cc(=O)cco1 + ClCl (chlorine) = Nc1cc(=O)cc(Cl)o1 + Cl (hydrogen chloride)", "type": "chlorination of the aromatic ring", "heat_of_reaction_kj_per_mol": -114.1, "gibbs_energy_of_reaction_kj_per_mol": -112.3}
{"reaction": "Nc1cc(=O)cco1 + ClCl (chlorine) = Nc1occc(=O)c1Cl + Cl (hydrogen chloride)", "type": "chlorination of the aromatic ring", "heat_of_reaction_kj_per_mol": -116.3, "gibbs_energy_of_reaction_kj_per_mol": -113.8}
{"reaction": "Nc1cc(=O)cco1 + O[N+](=O)[O-] (nitric acid) = Nc1cc(=O)c([N+](=O)[O-])co1 + O (water)", "type": "nitration of the aromatic ring with nitric acid", "heat_of_reaction_kj_per_mol": -89.3, "gibbs_energy_of_reaction_kj_per_mol": -84.6}
{"reaction": "Nc1cc(=O)cco1 + O[N+](=O)[O-] (nitric acid) = Nc1occc(=O)c1[N+](=O)[O-] + O (water)", "type": "nitration of the aromatic ring with nitric acid", "heat_of_reaction_kj_per_mol": -110.1, "gibbs_energy_of_reaction_kj_per_mol": -104.4}
{"reaction": "CN1C=CNC=C1 + ClCl (chlorine) = ClCN1C=CNC=C1 + Cl (hydrogen chloride)", "type": "chlorination of a saturated carbon", "heat_of_reaction_kj_per_mol": -141.4, "gibbs_energy_of_reaction_kj_per_mol": -140.0}
{"reaction": "CN1C=CNC=C1 + Br (hydrogen bromide) = CN1C=CNC(Br)C1", "type": "addition of hydrogen bromide to the C=C bond", "heat_of_reaction_kj_per_mol": -76.9, "gibbs_energy_of_reaction_kj_per_mol": -31.5}
{"reaction": "CN1C=CNC=C1 + O (water) = CN1C=CNC(O)C1", "type": "addition of water to the C=C bond", "heat_of_reaction_kj_per_mol": -65.4, "gibbs_energy_of_reaction_kj_per_mol": -15.4}
{"reaction": "CN1C=CNC=C1 + Br (hydrogen bromide) = CN1C=CNCC1Br", "type": "addition of hydrogen bromide to the C=C bond", "heat_of_reaction_kj_per_mol": -88.5, "gibbs_energy_of_reaction_kj_per_mol": -42.6}